Enthalpies of homolysis (computed, isolated molecules, 298.15 K, some bonds left out, machine-learned potential, ±0.5 kcal/mol):

**CPC1CO1**

bond,radicals formed,enthalpy of homolysis (kcal/mol)
C-P,[CH3] + [PH]C1CO1,73.5
C-P,C[PH] + [CH]1CO1,76.1
C-H,[CH2]PC1CO1 + [H],98.7
P-H,C[P]C1CO1 + [H],80.5
C-H,CP[C]1CO1 + [H],98.1
C-H,CPC1[CH]O1 + [H],103.3

**CS(=O)(=O)C=CCOO**

bond,radicals formed,enthalpy of homolysis (kcal/mol)
C-S,[CH3] + O=[S](=O)C=CCOO,72.3
C-S,C[S](=O)=O + [CH]=CCOO,81.7
C-O,[CH2]C=CS(C)(=O)=O + [O]O,55.1
O-O,CS(=O)(=O)C=CC[O] + [OH],44.5
C-H,[CH2]S(=O)(=O)C=CCOO + [H],104.4
C-H,CS(=O)(=O)[C]=CCOO + [H],109.5
C-H,CS(=O)(=O)C=[C]COO + [H],105.4
O-H,CS(=O)(=O)C=CCO[O] + [H],87.0

**CC(CBr)C(F)(F)F**

bond,radicals formed,enthalpy of homolysis (kcal/mol)
C-C,[CH3] + FC(F)(F)[CH]CBr,90.6
C-C,C[CH]C(F)(F)F + [CH2]Br,89.1
C-Br,[CH2]C(C)C(F)(F)F + [Br],70.4
C-C,C[CH]CBr + F[C](F)F,95.1
C-F,CC(CBr)[C](F)F + [F],127.3
C-H,[CH2]C(CBr)C(F)(F)F + [H],103.0
C-H,C[C](CBr)C(F)(F)F + [H],96.8
C-H,CC([CH]Br)C(F)(F)F + [H],99.7

**COc1cnc(N)nn1**

bond,radicals formed,enthalpy of homolysis (kcal/mol)
C-O,[CH3] + Nc1ncc([O])nn1,67.8
C-O,C[O] + Nc1nc[c]nn1,104.0
C-N,COc1cn[c]nn1 + [NH2],110.8
C-H,[CH2]Oc1cnc(N)nn1 + [H],98.8
C-H,COc1[c]nc(N)nn1 + [H],105.3
N-H,COc1cnc([NH])nn1 + [H],99.6